Vibrations, calculated (gas phase, harmonic)

C=C[C@H](O/C=C\C(C)(C)C)C(=O)OC, C11H18O3:

Vibrational wavenumbers, cm⁻¹: 23, 31, 41, 66, 86, 106, 144, 158, 173, 226, 235, 264, 266, 289, 297, 302, 306, 345, 370, 388, 417, 457, 562, 569, 617, 682, 722, 730, 790, 816, 911, 921, 929, 948, 952, 955, 958, 966, 1020, 1024, 1058, 1064, 1071, 1105, 1185, 1194, 1222, 1245, 1248, 1278, 1295, 1305, 1314, 1335, 1374, 1395, 1398, 1419, 1442, 1447, 1481, 1484, 1495, 1497, 1497, 1507, 1508, 1512, 1529, 1690, 1710, 1791, 3023, 3024, 3025, 3029, 3068, 3096, 3099, 3102, 3107, 3122, 3127, 3152, 3157, 3158, 3180, 3182, 3186, 3253
Zero-point energy: 7.454 eV
Entropy at 298.15 K (vibrations below 60 cm^-1 counted as 60): 538.4 J/(mol K)
Rotational constants (GHz): 1.077, 0.395, 0.336

C=C[C@H](O/C=C/C(C)(C)C)C(C)C, C12H22O:

Vibrational wavenumbers, cm⁻¹: 33, 44, 72, 96, 105, 124, 181, 202, 214, 234, 240, 252, 262, 292, 310, 321, 334, 350, 352, 390, 424, 473, 480, 527, 590, 639, 677, 801, 829, 865, 911, 935, 942, 944, 951, 960, 964, 968, 981, 984, 1014, 1030, 1051, 1054, 1071, 1148, 1170, 1187, 1219, 1245, 1256, 1304, 1312, 1323, 1331, 1353, 1374, 1378, 1394, 1396, 1401, 1406, 1423, 1426, 1448, 1485, 1490, 1493, 1494, 1502, 1509, 1509, 1510, 1521, 1526, 1694, 1706, 2995, 3021, 3023, 3024, 3029, 3034, 3042, 3096, 3100, 3104, 3106, 3108, 3109, 3110, 3116, 3120, 3126, 3144, 3158, 3162, 3207, 3247
Zero-point energy: 8.591 eV
Entropy at 298.15 K (vibrations below 60 cm^-1 counted as 60): 524.1 J/(mol K)
Rotational constants (GHz): 1.379, 0.390, 0.351

C=C[C@H](O/C=C\C(C)(C)C)C(C)C, C12H22O:

Vibrational wavenumbers, cm⁻¹: 19, 33, 60, 78, 85, 94, 182, 201, 223, 229, 245, 262, 265, 287, 293, 313, 339, 369, 378, 391, 419, 437, 462, 515, 568, 672, 715, 727, 794, 872, 915, 924, 929, 936, 947, 949, 953, 964, 974, 995, 1019, 1037, 1056, 1071, 1121, 1126, 1177, 1200, 1216, 1247, 1250, 1279, 1295, 1308, 1317, 1336, 1354, 1393, 1394, 1396, 1406, 1419, 1423, 1443, 1465, 1483, 1493, 1494, 1495, 1497, 1506, 1509, 1510, 1520, 1528, 1693, 1706, 2990, 3023, 3025, 3027, 3030, 3031, 3036, 3097, 3099, 3101, 3102, 3106, 3107, 3124, 3126, 3128, 3137, 3141, 3154, 3156, 3180, 3236
Zero-point energy: 8.577 eV
Entropy at 298.15 K (vibrations below 60 cm^-1 counted as 60): 531.4 J/(mol K)
Rotational constants (GHz): 1.312, 0.412, 0.352

C=C[C@H](O/C=C/C(C)(C)C)N(C)C, C11H21NO:

Vibrational wavenumbers, cm⁻¹: 34, 44, 83, 100, 109, 130, 176, 199, 227, 239, 243, 260, 280, 293, 312, 322, 333, 352, 389, 393, 445, 474, 483, 516, 585, 636, 680, 801, 830, 892, 923, 942, 951, 954, 960, 964, 981, 985, 1020, 1051, 1054, 1075, 1099, 1122, 1126, 1165, 1198, 1232, 1245, 1251, 1310, 1312, 1329, 1337, 1364, 1375, 1396, 1401, 1406, 1426, 1442, 1450, 1473, 1486, 1489, 1490, 1495, 1503, 1509, 1510, 1513, 1526, 1528, 1694, 1704, 2991, 2996, 3018, 3022, 3024, 3030, 3081, 3089, 3097, 3100, 3105, 3106, 3109, 3110, 3122, 3138, 3154, 3160, 3172, 3202, 3249
Zero-point energy: 8.288 eV
Entropy at 298.15 K (vibrations below 60 cm^-1 counted as 60): 518.8 J/(mol K)
Rotational constants (GHz): 1.415, 0.394, 0.354

C=C[C@H](O/C=C\C(C)(C)C)Oc1ccccc1, C15H20O2:

Vibrational wavenumbers, cm⁻¹: 3, 18, 39, 58, 73, 107, 131, 143, 197, 233, 240, 252, 273, 277, 296, 323, 347, 366, 384, 410, 421, 458, 499, 516, 557, 590, 620, 631, 673, 703, 736, 765, 770, 810, 836, 858, 900, 907, 943, 952, 953, 964, 965, 972, 980, 998, 1014, 1015, 1024, 1040, 1051, 1053, 1079, 1103, 1109, 1167, 1172, 1198, 1236, 1246, 1266, 1283, 1317, 1325, 1328, 1360, 1394, 1396, 1402, 1404, 1423, 1446, 1453, 1484, 1490, 1492, 1493, 1508, 1510, 1525, 1533, 1639, 1652, 1698, 1724, 3022, 3025, 3034, 3051, 3097, 3101, 3107, 3109, 3111, 3132, 3145, 3160, 3180, 3184, 3188, 3192, 3204, 3212, 3227, 3258
Zero-point energy: 8.613 eV
Entropy at 298.15 K (vibrations below 60 cm^-1 counted as 60): 557.0 J/(mol K)
Rotational constants (GHz): 0.558, 0.335, 0.237

C=C[C@H](O/C=C/C(C)(C)C)c1ccc(C#N)cc1, C16H19NO:

Vibrational wavenumbers, cm⁻¹: 24, 28, 35, 58, 80, 93, 115, 133, 169, 198, 210, 239, 240, 286, 290, 312, 319, 336, 348, 377, 383, 406, 421, 470, 478, 493, 542, 560, 565, 622, 652, 667, 736, 770, 804, 831, 840, 855, 869, 943, 950, 952, 960, 960, 968, 976, 979, 994, 1012, 1028, 1039, 1051, 1056, 1127, 1169, 1184, 1196, 1217, 1225, 1245, 1254, 1296, 1310, 1314, 1321, 1331, 1339, 1364, 1370, 1397, 1402, 1427, 1440, 1463, 1486, 1490, 1495, 1510, 1511, 1526, 1544, 1614, 1658, 1695, 1704, 2280, 3021, 3023, 3025, 3030, 3098, 3102, 3105, 3107, 3109, 3111, 3146, 3163, 3170, 3176, 3198, 3209, 3212, 3216, 3241
Zero-point energy: 8.436 eV
Entropy at 298.15 K (vibrations below 60 cm^-1 counted as 60): 577.7 J/(mol K)
Rotational constants (GHz): 0.470, 0.280, 0.201